Conformers, calculated (gas phase, atoms numbered as in the SMILES, hydrogens last, machine-learned potential, ±0.004 eV)

CSc1ccccc1N(C)c1c[nH]c(NO)n1

conformer,shape,ΔE (eV)
1,C1-S2-C3-C4 -117°; C7-C8-N9-C10 -102°; C8-N9-C11-C12 -138°; N13-C14-N15-O16 -34°; C14-N15-O16-H31 131°,0.000
2,C1-S2-C3-C4 -117°; C7-C8-N9-C10 -101°; C8-N9-C11-C12 -140°; N13-C14-N15-O16 35°; C14-N15-O16-H31 -131°,0.001
3,C1-S2-C3-C4 132°; C7-C8-N9-C10 -22°; C8-N9-C11-C12 -21°; N13-C14-N15-O16 -35°; C14-N15-O16-H31 131°,0.004
4,C1-S2-C3-C4 -122°; C7-C8-N9-C10 -96°; C8-N9-C11-C12 24°; N13-C14-N15-O16 34°; C14-N15-O16-H31 -131°,0.036
5,C1-S2-C3-C4 -125°; C7-C8-N9-C10 -115°; C8-N9-C11-C12 15°; N13-C14-N15-O16 35°; C14-N15-O16-H31 -131°,0.050

C#CC[C@H](CCc1ccccc1)N=O

conformer,shape,ΔE (eV)
1,C2-C3-C4-C5 -180°; C3-C4-C5-C6 172°; C4-C5-C6-C7 -66°; C5-C6-C7-C8 -76°; C3-C4-N13-O14 -132°,0.000
2,C2-C3-C4-C5 46°; C3-C4-C5-C6 57°; C4-C5-C6-C7 57°; C5-C6-C7-C8 -116°; C3-C4-N13-O14 -148°,0.031
3,C2-C3-C4-C5 52°; C3-C4-C5-C6 169°; C4-C5-C6-C7 -65°; C5-C6-C7-C8 -76°; C3-C4-N13-O14 -134°,0.033
4,C2-C3-C4-C5 -55°; C3-C4-C5-C6 -51°; C4-C5-C6-C7 -177°; C5-C6-C7-C8 -90°; C3-C4-N13-O14 -121°,0.038
5,C2-C3-C4-C5 -179°; C3-C4-C5-C6 65°; C4-C5-C6-C7 57°; C5-C6-C7-C8 69°; C3-C4-N13-O14 -137°,0.041

C=Cc1ccccc1CC1(Nc2ccsc2)CCCCC1

conformer,shape,ΔE (eV)
1,C1-C2-C3-C4 38°; C7-C8-C9-C10 -88°; C8-C9-C10-N11 -60°; C9-C10-N11-C12 82°; C10-N11-C12-C13 174°; C9 on C10 equatorial; N11 on C10 axial,0.000
2,C1-C2-C3-C4 -28°; C7-C8-C9-C10 -78°; C8-C9-C10-N11 60°; C9-C10-N11-C12 71°; C10-N11-C12-C13 168°; C9 on C10 equatorial; N11 on C10 axial,0.011
3,C1-C2-C3-C4 -126°; C7-C8-C9-C10 -80°; C8-C9-C10-N11 61°; C9-C10-N11-C12 55°; C10-N11-C12-C13 -166°; C9 on C10 equatorial; N11 on C10 axial,0.030
4,C1-C2-C3-C4 -33°; C7-C8-C9-C10 -80°; C8-C9-C10-N11 57°; C9-C10-N11-C12 53°; C10-N11-C12-C13 -167°,0.179
5,C1-C2-C3-C4 -38°; C7-C8-C9-C10 -1°; C8-C9-C10-N11 -60°; C9-C10-N11-C12 -49°; C10-N11-C12-C13 -83°; C9 on C10 axial; N11 on C10 equatorial,0.216

CCC(=N)Cc1ccc(N)cc1

conformer,shape,ΔE (eV)
1,C1-C2-C3-N4 -1°; C2-C3-C5-C6 179°; C3-C5-C6-C7 -90°; C8-C9-N10-H23 -27°,0.000
2,C1-C2-C3-N4 -5°; C2-C3-C5-C6 -71°; C3-C5-C6-C7 -64°; C8-C9-N10-H23 -27°,0.015
3,C1-C2-C3-N4 -97°; C2-C3-C5-C6 -172°; C3-C5-C6-C7 -88°; C8-C9-N10-H23 27°,0.029
4,C1-C2-C3-N4 -115°; C2-C3-C5-C6 64°; C3-C5-C6-C7 65°; C8-C9-N10-H23 156°,0.050
5,C1-C2-C3-N4 99°; C2-C3-C5-C6 -73°; C3-C5-C6-C7 -63°; C8-C9-N10-H23 -27°,0.055

CN[C@]1(CC(C)(C)C)c2ncnnc2NCC[C@H]1S

conformer,shape,ΔE (eV)
1,C1-N2-C3-C4 -173°; N2-C3-C4-C5 -44°; C3-C4-C5-C6 -49°; C17-C18-S19-H42 154°,0.000
2,C1-N2-C3-C4 -167°; N2-C3-C4-C5 -46°; C3-C4-C5-C6 75°; C17-C18-S19-H42 35°,0.106
3,C1-N2-C3-C4 72°; N2-C3-C4-C5 48°; C3-C4-C5-C6 160°; C17-C18-S19-H42 62°,0.261
4,C1-N2-C3-C4 58°; N2-C3-C4-C5 63°; C3-C4-C5-C6 -39°; C17-C18-S19-H42 -144°,0.270
5,C1-N2-C3-C4 -25°; N2-C3-C4-C5 -82°; C3-C4-C5-C6 -71°; C17-C18-S19-H42 -167°; hydrogen bond N2-H···N10 1.97 Å,0.291

CN[C@]1(CC(C)(C)C)c2ncnnc2NCC[C@@H]1S

conformer,shape,ΔE (eV)
1,C1-N2-C3-C4 -51°; N2-C3-C4-C5 -65°; C3-C4-C5-C6 47°; C17-C18-S19-H42 -166°,0.000
2,C1-N2-C3-C4 -51°; N2-C3-C4-C5 -66°; C3-C4-C5-C6 166°; C17-C18-S19-H42 24°,0.073
3,C1-N2-C3-C4 176°; N2-C3-C4-C5 -169°; C3-C4-C5-C6 -57°; C17-C18-S19-H42 -106°,0.206
4,C1-N2-C3-C4 47°; N2-C3-C4-C5 63°; C3-C4-C5-C6 -38°; C17-C18-S19-H42 151°,0.241
5,C1-N2-C3-C4 57°; N2-C3-C4-C5 174°; C3-C4-C5-C6 -82°; C17-C18-S19-H42 -27°,0.257